**Computed geometry (gas phase, Å, at the energy minimum)**

C=CO[C@H](/C=C\C(C)=O)CF, C8H11FO2

Rotational constants (GHz): 1.438, 0.733, 0.564

22
C=CO[C@H](/C=C\C(C)=O)CF C8H11FO2
H -2.605 0.477 -1.400
H 1.314 2.263 3.156
F -1.444 1.700 -2.486
C 0.806 1.307 3.091
H 1.475 0.505 3.401
H 0.296 -2.388 -3.185
C -0.529 0.013 -1.101
O -0.623 -0.939 -2.153
C -1.654 1.001 -1.315
O 0.519 1.885 0.796
H -0.558 -0.838 2.299
H 1.786 -1.120 -0.791
C 0.336 1.070 1.681
C 0.460 -1.731 -2.343
C -0.697 -0.679 0.223
H 2.360 -2.452 -1.938
C -0.357 -0.218 1.434
H -1.170 -1.652 0.154
H -1.675 1.710 -0.491
C 1.592 -1.757 -1.638
H 0.418 0.551 -1.161
H -0.049 1.293 3.769

C1C[C@H]2[C@H](C1)[C@H]1CC[C@@H]21, C9H14

Rotational constants (GHz): 3.544, 1.313, 1.126

23
C1C[C@H]2[C@H](C1)[C@H]1CC[C@@H]21 C9H14
H -3.003 -0.498 1.304
H 3.303 -0.050 0.135
C -0.848 -0.378 1.751
C -0.442 0.300 -0.485
C 1.271 -0.948 -0.128
C -1.955 0.374 -0.429
H -2.411 -0.447 -0.982
H 0.387 -0.792 -2.312
C -0.139 -0.816 0.486
H 1.695 1.756 -1.602
C 2.265 0.238 -0.009
C 0.687 -0.245 -1.422
H -0.298 0.416 2.257
H -0.062 1.238 -0.061
H 1.726 -1.935 -0.149
C 1.901 0.697 -1.447
C -2.177 0.186 1.120
H -2.443 1.136 1.581
H 1.997 0.953 0.768
H -0.668 -1.697 0.100
H 2.652 0.372 -2.165
H -2.390 1.307 -0.783
H -1.049 -1.168 2.473

CC(=O)c1nccn1P(C)C, C7H11N2OP

Rotational constants (GHz): 1.438, 0.870, 0.593

22
CC(=O)c1nccn1P(C)C C7H11N2OP
H 1.104 2.816 2.459
O -0.448 0.190 2.273
N 1.833 1.462 -0.122
H -2.147 -0.115 -2.570
H -0.261 -2.606 -0.311
H -1.893 -2.840 0.351
H 0.272 0.032 -2.646
H 2.348 1.591 2.535
H 1.035 1.593 3.755
C 0.649 0.422 -1.720
H -2.887 -1.571 -1.919
C 0.456 0.886 1.843
C 1.291 1.774 2.717
P -1.572 -0.539 -0.234
C 1.761 1.181 -1.453
C 0.772 0.880 0.410
H -0.642 -2.101 1.359
H -1.197 -1.620 -2.437
N 0.006 0.220 -0.522
H 2.504 1.530 -2.149
C -1.959 -1.000 -1.965
C -1.022 -2.183 0.345